**Reaction thermochemistry (computed, gas phase, 298.15 K, ±0.7 kcal/mol)**

| reaction | heat of reaction (kcal/mol) | ΔG (kcal/mol) |
| --- | --- | --- |
| CC(=O)c1ccc(C(C)C)o1 + methanol, CO -> COC(C)(O)c1ccc(C(C)C)o1 | -5.6 | 7.8 |
| CC(=O)c1ccc(C(C)C)o1 + chlorine, ClCl -> CC(=O)c1ccc(C(C)CCl)o1 + hydrogen chloride, Cl | -28.0 | -27.2 |
| CC(=O)c1ccc(C(C)C)o1 + chlorine, ClCl -> CC(=O)c1cc(Cl)c(C(C)C)o1 + hydrogen chloride, Cl | -26.5 | -26.1 |
| CC(=O)c1ccc(C(C)C)o1 + hydrogen, [H][H] -> CC(C)c1ccc(C(C)O)o1 | -11.3 | -2.3 |
| CC(=O)c1ccc(C(C)C)o1 + methylamine, CN -> CN=C(C)c1ccc(C(C)C)o1 + water, O | 0.4 | 2.6 |
| CC(=O)c1ccc(C(C)C)o1 + methane, C -> acetaldehyde, CC=O + Cc1ccc(C(C)C)o1 | 9.8 | 7.7 |
| CC(=O)c1ccc(C(C)C)o1 + nitric acid, O[N+](=O)[O-] -> CC(=O)c1oc(C(C)C)cc1[N+](=O)[O-] + water, O | -21.4 | -19.6 |
| CC(=O)c1ccc(C(C)C)o1 + chlorine, ClCl -> CC(=O)c1ccc(C(C)(C)Cl)o1 + hydrogen chloride, Cl | -30.7 | -29.5 |
| CC(=O)c1ccc(C(F)(F)F)o1 + chlorine, ClCl -> CC(=O)c1oc(C(F)(F)F)cc1Cl + hydrogen chloride, Cl | -23.7 | -23.2 |
| CC(=O)c1ccc(C(F)(F)F)o1 + methane, C -> acetaldehyde, CC=O + Cc1ccc(C(F)(F)F)o1 | 7.6 | 5.4 |
| CC(=O)c1ccc(C(F)(F)F)o1 + chlorine, ClCl -> O=C(CCl)c1ccc(C(F)(F)F)o1 + hydrogen chloride, Cl | -23.0 | -22.1 |
| CC(=O)c1ccc(C(F)(F)F)o1 + methane, C -> CC(=O)c1ccc(C)o1 + fluoroform, FC(F)F | -0.8 | -2.8 |
| CC(=O)c1ccc(C(F)(F)F)o1 + hydroxylamine, NO -> CC(=NO)c1ccc(C(F)(F)F)o1 + water, O | -11.3 | -9.1 |
| CC(=O)c1ccc(C(F)(F)F)o1 + nitric acid, O[N+](=O)[O-] -> CC(=O)c1cc([N+](=O)[O-])c(C(F)(F)F)o1 + water, O | -19.7 | -18.0 |
| CC(=O)c1ccc(C(F)(F)F)o1 + water, O -> CC(O)(O)c1ccc(C(F)(F)F)o1 | -2.5 | 9.4 |
| CC(=O)c1ccc(C(F)(F)F)o1 + hydrogen, [H][H] -> CC(O)c1ccc(C(F)(F)F)o1 | -12.9 | -3.9 |
| CC(=O)c1ccc(C(N)=O)o1 + hydroxylamine, NO -> CC(=NO)c1ccc(C(N)=O)o1 + water, O | -11.2 | -9.1 |
| CC(=O)c1ccc(C(N)=O)o1 + water, O -> CC(=O)c1ccc(C(=O)O)o1 + ammonia, N | 3.2 | 3.7 |
| CC(=O)c1ccc(C(N)=O)o1 + methanol, CO -> COC(C)(O)c1ccc(C(N)=O)o1 | -7.1 | 6.3 |
| CC(=O)c1ccc(C(N)=O)o1 + chlorine, ClCl -> CC(=O)c1cc(Cl)c(C(N)=O)o1 + hydrogen chloride, Cl | -23.9 | -23.3 |
| CC(=O)c1ccc(C(N)=O)o1 + hydrogen, [H][H] -> CC(O)c1ccc(C(N)=O)o1 | -12.3 | -3.6 |
| CC(=O)c1ccc(C(N)=O)o1 + chlorine, ClCl -> NC(=O)c1ccc(C(=O)CCl)o1 + hydrogen chloride, Cl | -23.7 | -22.6 |
| CC(=O)c1ccc(C(N)=O)o1 + methane, C -> CC(=O)c1ccc(C)o1 + formamide, NC=O | 6.5 | 4.2 |
| CC(=O)c1ccc(C(N)=O)o1 + water, O -> CC(O)(O)c1ccc(C(N)=O)o1 | -2.5 | 9.5 |
| CC(=O)c1ccc(C=O)o1 + hydrogen peroxide, OO -> CC(=O)c1ccc(C(=O)O)o1 + water, O | -86.1 | -84.8 |
| CC(=O)c1ccc(C=O)o1 + water, O -> CC(O)(O)c1ccc(C=O)o1 | -1.3 | 10.7 |
| CC(=O)c1ccc(C=O)o1 + methane, C -> ethane, CC + O=Cc1ccc(C=O)o1 | 10.6 | 10.5 |
| CC(=O)c1ccc(C=O)o1 + water, O -> CC(=O)c1ccc(C(O)O)o1 | -4.1 | 7.0 |
| CC(=O)c1ccc(C=O)o1 + methanol, CO -> COC(O)c1ccc(C(C)=O)o1 | -8.6 | 4.1 |
| CC(=O)c1ccc(C=O)o1 + hydrogen, [H][H] -> CC(O)c1ccc(C=O)o1 | -12.8 | -3.7 |
| CC(=O)c1ccc(C=O)o1 + nitric acid, O[N+](=O)[O-] -> CC(=O)c1cc([N+](=O)[O-])c(C=O)o1 + water, O | -22.3 | -21.1 |
| CC(=O)c1ccc(C=O)o1 + hydroxylamine, NO -> CC(=NO)c1ccc(C=O)o1 + water, O | -11.4 | -9.2 |